Bond strengths (computed, isolated molecules, 298.15 K, from a machine-learned potential, ±2 kJ/mol)

**ClCc1ccon1**

bond: radicals formed, bond dissociation enthalpy (kJ/mol)
C-H: ClCc1[c]con1 + [H] (hydrogen atom), 510.6
C-H: ClCc1c[c]on1 + [H] (hydrogen atom), 497.5
C-C: [CH2]Cl + [c]1ccon1, 441.9
C-H: Cl[CH]c1ccon1 + [H] (hydrogen atom), 373.8
C-Cl: [Cl] (chlorine atom) + [CH2]c1ccon1, 307.4

**C=Cc1oc(S)cc1N(C)C**

C-H: C=Cc1oc(S)[c]c1N(C)C + [H] (hydrogen atom), 501.7
C-C: [CH]=C (vinyl radical) + CN(C)c1[c]oc(S)c1, 499.6
C-H: [CH]=Cc1oc(S)cc1N(C)C + [H] (hydrogen atom), 472.1
C-H: C=[C]c1oc(S)cc1N(C)C + [H] (hydrogen atom), 423.9
C-N: C=Cc1[c]cc(S)o1 + C[N]C, 414.3
C-S: C=Cc1o[c]cc1N(C)C + [SH] (sulfanyl radical), 393.7
C-H: [CH2]N(C)c1cc(S)oc1C=C + [H] (hydrogen atom), 382.0
S-H: C=Cc1oc([S])cc1N(C)C + [H] (hydrogen atom), 283.8
C-N: C=Cc1oc(S)cc1[N]C + [CH3] (methyl radical), 262.7

**CC1CCCCC1C1CC1**

C-H: CC1CCCCC1C1[CH]C1 + [H] (hydrogen atom), 454.0
C-H: CC1CCCCC1[C]1CC1 + [H] (hydrogen atom), 444.3
C-H: [CH2]C1CCCCC1C1CC1 + [H] (hydrogen atom), 425.4
C-H: CC1CCC[CH]C1C1CC1 + [H] (hydrogen atom), 414.7
C-H: CC1[CH]CCCC1C1CC1 + [H] (hydrogen atom), 414.4
C-H: CC1C[CH]CCC1C1CC1 + [H] (hydrogen atom), 414.2
C-H: CC1CC[CH]CC1C1CC1 + [H] (hydrogen atom), 413.9
C-C: CC1[CH]CCCC1 + [CH]1CC1, 408.8
C-H: C[C]1CCCCC1C1CC1 + [H] (hydrogen atom), 407.7
C-H: CC1CCCC[C]1C1CC1 + [H] (hydrogen atom), 406.6
C-C: [CH3] (methyl radical) + [CH]1CCCCC1C1CC1, 371.2

**FC(F)(F)CC=Cc1cccc(C2CC2)c1**

C-F: [F] (fluorine atom) + F[C](F)CC=Cc1cccc(C2CC2)c1, 535.0
C-C: [CH]=CCC(F)(F)F + [c]1cccc(C2CC2)c1, 489.8
C-H: FC(F)(F)CC=Cc1[c]ccc(C2CC2)c1 + [H] (hydrogen atom), 474.6
C-C: FC(F)(F)CC=Cc1c[c]ccc1 + [CH]1CC1, 471.7
C-H: FC(F)(F)CC=Cc1c[c]cc(C2CC2)c1 + [H] (hydrogen atom), 471.0
C-H: FC(F)(F)CC=Cc1cc[c]c(C2CC2)c1 + [H] (hydrogen atom), 470.5
C-H: FC(F)(F)CC=Cc1[c]c(C2CC2)ccc1 + [H] (hydrogen atom), 469.8
C-H: FC(F)(F)C[C]=Cc1cccc(C2CC2)c1 + [H] (hydrogen atom), 459.4
C-H: FC(F)(F)CC=Cc1cccc(C2[CH]C2)c1 + [H] (hydrogen atom), 452.9
C-H: FC(F)(F)CC=[C]c1cccc(C2CC2)c1 + [H] (hydrogen atom), 436.2
C-C: [CH2]C(F)(F)F + [CH]=Cc1cccc(C2CC2)c1, 434.7
C-H: FC(F)(F)CC=Cc1cccc([C]2CC2)c1 + [H] (hydrogen atom), 408.5
C-H: FC(F)(F)[CH]C=Cc1cccc(C2CC2)c1 + [H] (hydrogen atom), 348.0
C-C: F[C](F)F + [CH2]C=Cc1cccc(C2CC2)c1, 346.5

**CC(C)c1cccc(S(=O)(=O)NCBr)c1**

C-H: CC(C)c1cc[c]c(S(=O)(=O)NCBr)c1 + [H] (hydrogen atom), 480.2
C-H: CC(C)c1[c]ccc(S(=O)(=O)NCBr)c1 + [H] (hydrogen atom), 470.3
C-H: CC(C)c1[c]c(S(=O)(=O)NCBr)ccc1 + [H] (hydrogen atom), 466.3
C-H: CC(C)c1c[c]cc(S(=O)(=O)NCBr)c1 + [H] (hydrogen atom), 461.2
N-H: CC(C)c1cccc(S(=O)(=O)[N]CBr)c1 + [H] (hydrogen atom), 429.2
C-H: [CH2]C(C)c1cccc(S(=O)(=O)NCBr)c1 + [H] (hydrogen atom), 425.2
C-C: C[CH]C (isopropyl radical) + O=S(=O)(NCBr)c1c[c]ccc1, 415.3
C-H: CC(C)c1cccc(S(=O)(=O)N[CH]Br)c1 + [H] (hydrogen atom), 398.0
C-N: CC(C)c1cccc(S([NH])(=O)=O)c1 + [CH2]Br, 373.8
C-H: C[C](C)c1cccc(S(=O)(=O)NCBr)c1 + [H] (hydrogen atom), 350.2
C-S: CC(C)c1c[c]ccc1 + O=[S](=O)NCBr, 350.1
C-C: [CH3] (methyl radical) + C[CH]c1cccc(S(=O)(=O)NCBr)c1, 309.5
N-S: CC(C)c1cccc([S](=O)=O)c1 + [NH]CBr, 299.2
C-Br: [CH2]NS(=O)(=O)c1cccc(C(C)C)c1 + [Br] (bromine atom), 267.2

**COC(=O)c1csc(OC)n1**

C-H: COC(=O)c1[c]sc(OC)n1 + [H] (hydrogen atom), 500.5
C-C: CO[C]=O + COc1n[c]cs1, 452.1
C-O: COC(=O)c1cs[c]n1 + C[O] (methoxy radical), 439.0
C-O: C[O] (methoxy radical) + COc1nc([C]=O)cs1, 419.3
C-H: [CH2]Oc1nc(C(=O)OC)cs1 + [H] (hydrogen atom), 417.0
C-H: [CH2]OC(=O)c1csc(OC)n1 + [H] (hydrogen atom), 414.5
C-O: [CH3] (methyl radical) + COc1nc(C([O])=O)cs1, 367.0
C-O: COC(=O)c1csc([O])n1 + [CH3] (methyl radical), 253.0